## Calculated reaction enthalpies from bond strengths (gas phase, 298.15 K, bond dissociation enthalpies in kcal/mol, from a machine-learned potential, ±0.5 kcal/mol)

O=C(C=CCc1ccccc1)CCl + ClCl -> O=C(C=CCc1ccccc1)C(Cl)Cl + Cl: ΔH -26.2 kcal/mol
  broken: C-H in O=C(C=CCc1ccccc1)CCl 90.0, Cl-Cl in ClCl 57.8
  formed: C-Cl in O=C(C=CCc1ccccc1)C(Cl)Cl 71.0, H-Cl in Cl 103.0

O=C(C=CCc1ccccc1)CS + Cl -> O=C(Cl)CS + C=CCc1ccccc1: ΔH 5.7 kcal/mol
  broken: C-C in O=C(C=CCc1ccccc1)CS 97.1, Cl-H in Cl 103.0
  formed: C-Cl in O=C(Cl)CS 82.9, C-H in C=CCc1ccccc1 111.5

O=C(C=CO)CC1CCC1 + CCl -> C + O=C(C=CO)CC1CC(Cl)C1: ΔH -8.3 kcal/mol
  broken: H-C in O=C(C=CO)CC1CCC1 100.0, C-Cl in CCl 83.6
  formed: H-C in C 104.7, C-Cl in O=C(C=CO)CC1CC(Cl)C1 87.2

O=C(C=CO)CC1CO1 + ClCl -> O=C(C=CO)CC1(Cl)CO1 + Cl: ΔH -30.7 kcal/mol
  broken: C-H in O=C(C=CO)CC1CO1 102.3, Cl-Cl in ClCl 57.8
  formed: C-Cl in O=C(C=CO)CC1(Cl)CO1 87.8, H-Cl in Cl 103.0

O=C(C=CO)CCCO + Cl -> O=C(C=CO)CC(Cl)CO + [H][H]: ΔH 13.1 kcal/mol
  broken: C-H in O=C(C=CO)CCCO 98.8, Cl-H in Cl 103.0
  formed: C-Cl in O=C(C=CO)CC(Cl)CO 84.6, H-H in [H][H] 104.1